**Effects of one substituent, computed (isolated molecules)**

Length of the C-C bond:

substituent,molecule,length of the C-C bond (Å)
ethynyl,C#CCCCl,1.521
2-furyl,ClCCc1ccco1,1.520
4-methylphenyl,Cc1ccc(CCCl)cc1,1.519
hydroxymethyl,OCCCCl,1.514
4-methoxyphenyl,COc1ccc(CCCl)cc1,1.519
allyl,C=CCCCCl,1.514
propargyl,C#CCCCCl,1.513
isopropyl,CC(C)CCCl,1.514

Length of the C:O bond:

substituent,molecule,length of the C:O bond (Å)
aminomethyl,NCc1cc(C(N)=O)no1,1.352
amino,NC(=O)c1cc(N)on1,1.343
H,NC(=O)c1ccon1,1.347
methylsulfonyl,CS(=O)(=O)c1cc(C(N)=O)no1,1.348
fluoro,NC(=O)c1cc(F)on1,1.330
carbamoyl,NC(=O)c1cc(C(N)=O)on1,1.353
tert-butyl,CC(C)(C)c1cc(C(N)=O)no1,1.354
dimethylphosphino,CP(C)c1cc(C(N)=O)no1,1.361

Length of the C=O bond:

substituent,molecule,length of the C=O bond (Å)
vinyl,C=CCNC(=O)CN,1.220
mercapto,NCC(=O)NCS,1.220
isopropyl,CC(C)CNC(=O)CN,1.221
hydroxymethyl,NCC(=O)NCCO,1.228
methyl,CCNC(=O)CN,1.221
cyano,N#CCNC(=O)CN,1.217
carboxymethyl,NCC(=O)NCCC(=O)O,1.223
methoxycarbonyl,COC(=O)CNC(=O)CN,1.221